# Computed proton affinities (isolated molecules, 298.15 K, ±2 kJ/mol)

## COC(=O)c1ccc(C2CC2)c(Cl)c1

ion formed	atom	proton affinity (kJ/mol)
COC(=[OH+])c1ccc(C2CC2)c(Cl)c1	O	853.5

## COC(=O)c1ccc(CN)cc1N(C)C

ion formed	atom	proton affinity (kJ/mol)
COC(=O)c1ccc(CN)cc1[NH+](C)C	N	1016.6
COC(=O)c1ccc(C[NH3+])cc1N(C)C	N	934.2